Conformers (calculated, gas phase, atoms numbered as in the SMILES, hydrogens last, machine-learned potential, ±0.4 kJ/mol):

**C=Cc1cc(-c2ccc(OC)cc2)n[nH]1**

conformer: shape | ΔE (kJ/mol)
- 1: C1-C2-C3-C4 180°; C4-C5-C6-C7 1°; C8-C9-O10-C11 180° | 0.00
- 2: C1-C2-C3-C4 -180°; C4-C5-C6-C7 0°; C8-C9-O10-C11 0° | 0.03
- 3: C1-C2-C3-C4 -1°; C4-C5-C6-C7 7°; C8-C9-O10-C11 180° | 0.63
- 4: C1-C2-C3-C4 0°; C4-C5-C6-C7 -180°; C8-C9-O10-C11 180° | 0.67

**CCO[C@@H]1CC[C@@](CNc2cnsc2)(OCC)c2scnc21**

- 1: C1-C2-O3-C4 176°; C2-O3-C4-C5 -175°; C6-C7-C8-N9 172°; C7-C8-N9-C10 167°; C8-N9-C10-C11 -48° | 0.00
- 2: C1-C2-O3-C4 64°; C2-O3-C4-C5 177°; C6-C7-C8-N9 171°; C7-C8-N9-C10 174°; C8-N9-C10-C11 -25° | 3.30
- 3: C1-C2-O3-C4 -83°; C2-O3-C4-C5 -93°; C6-C7-C8-N9 171°; C7-C8-N9-C10 174°; C8-N9-C10-C11 167° | 4.82
- 4: C1-C2-O3-C4 178°; C2-O3-C4-C5 -153°; C6-C7-C8-N9 64°; C7-C8-N9-C10 179°; C8-N9-C10-C11 -168° | 6.18
- 5: C1-C2-O3-C4 179°; C2-O3-C4-C5 -152°; C6-C7-C8-N9 49°; C7-C8-N9-C10 78°; C8-N9-C10-C11 -174° | 12.97

**CCO[C@@H]1CC[C@](CNc2cnsc2)(OCC)c2scnc21**

- 1: C1-C2-O3-C4 82°; C2-O3-C4-C5 -152°; C6-C7-C8-N9 -60°; C7-C8-N9-C10 -179°; C8-N9-C10-C11 167° | 0.00
- 2: C1-C2-O3-C4 63°; C2-O3-C4-C5 179°; C6-C7-C8-N9 -64°; C7-C8-N9-C10 -177°; C8-N9-C10-C11 -29° | 3.11
- 3: C1-C2-O3-C4 81°; C2-O3-C4-C5 -147°; C6-C7-C8-N9 -64°; C7-C8-N9-C10 -168°; C8-N9-C10-C11 -26° | 5.27
- 4: C1-C2-O3-C4 178°; C2-O3-C4-C5 -166°; C6-C7-C8-N9 -40°; C7-C8-N9-C10 178°; C8-N9-C10-C11 170° | 9.39
- 5: C1-C2-O3-C4 -73°; C2-O3-C4-C5 -124°; C6-C7-C8-N9 66°; C7-C8-N9-C10 -178°; C8-N9-C10-C11 22° | 11.62

**CCO[C@@]1(OC)CSCO[C@@H]1CC**

- 1: C1-C2-O3-C4 167°; C2-O3-C4-O5 -67°; O3-C4-O5-C6 -52°; O10-C11-C12-C13 54°; O3 on C4 axial; O5 on C4 equatorial; C12 on C11 axial | 0.00
- 2: C1-C2-O3-C4 -166°; C2-O3-C4-O5 68°; O3-C4-O5-C6 55°; O10-C11-C12-C13 53°; O3 on C4 axial; O5 on C4 equatorial; C12 on C11 axial | 1.46
- 3: C1-C2-O3-C4 -142°; C2-O3-C4-O5 39°; O3-C4-O5-C6 68°; O10-C11-C12-C13 61°; O3 on C4 equatorial; O5 on C4 axial; C12 on C11 equatorial | 3.69
- 4: C1-C2-O3-C4 -173°; C2-O3-C4-O5 62°; O3-C4-O5-C6 60°; O10-C11-C12-C13 69° | 8.62